Enthalpies of isomers (calculated, isolated molecules, 298.15 K)

C10H15ClO3 (±3 kJ/mol)

| isomer | enthalpy above the lowest of these (kJ/mol) |
| --- | --- |
| COC(=O)[C@@H]1C[C@@H](Cl)CC[C@H]1C(C)=O | 0 |
| CCOC(=O)[C@@]1(Cl)CCC[C@H]1C(C)=O | 27 |
| O=C[C@@H]1CC[C@@H](O)[C@@H](C(=O)CCl)CC1 | 107 |

C4H5F2NO2 (±0.8 kJ/mol)

| isomer | enthalpy above the lowest of these (kJ/mol) |
| --- | --- |
| O=C(CF)O/N=C\CF | 0 |
| O=C(CF)O/N=C/CF | 3 |

C19H22ClF2NS (±1.4 kJ/mol)

| isomer | enthalpy above the lowest of these (kJ/mol) |
| --- | --- |
| C[C@@]1(F)CC[C@@H](F)CC[C@@H](Cl)[C@H]1CSc1cccc2ncccc12 | 0 |
| C[C@@]1(F)CC[C@@H](F)CC[C@H](Cl)[C@H]1CSc1cccc2ncccc12 | 13 |
| C[C@@]1(F)CC[C@@H](F)CC[C@H](Cl)[C@@H]1CSc1cccc2ncccc12 | 16 |
| C[C@@]1(F)CC[C@H](F)CC[C@@H](Cl)[C@@H]1CSc1cccc2ncccc12 | 30 |

C12H11NO3 (±3 kJ/mol)

| isomer | enthalpy above the lowest of these (kJ/mol) |
| --- | --- |
| COC(=O)c1ccc(-c2ccc(N)cc2)o1 | 0 |
| CC(=O)Oc1ccc(-c2ccc(N)cc2)o1 | 6 |
| COc1ccc(-c2ccc(C(N)=O)o2)cc1 | 9 |
| CCc1ccc(-c2ccc([N+](=O)[O-])cc2)o1 | 266 |